Distorted molecules: computed positions (Å) and forces (eV/Å, ±0.009); atoms in the order of the SMILES, hydrogens last

## CS/C(CCC#N)=N/O

Energy above the relaxed shape: 0.55 eV

C1: at (-1.64, -2.43, 1.08); force (-7.16, 4.07, -4.30)
S2: at (-1.52, -0.59, 1.25); force (0.32, -0.88, 0.10)
C3: at (0.02, -0.34, 0.46); force (0.01, 0.12, -0.01)
C4: at (0.48, 1.08, 0.40); force (0.01, 0.02, -0.05)
C5: at (0.24, 1.66, -1.00); force (0.01, 0.01, -0.01)
C6: at (0.69, 3.05, -1.09); force (-0.02, -0.05, 0.00)
N7: at (1.05, 4.14, -1.13); force (0.01, 0.05, 0.00)
N8: at (0.64, -1.34, -0.04); force (0.00, 0.01, 0.04)
O9: at (1.84, -0.92, -0.65); force (0.02, 0.01, -0.01)
H10: at (-2.70, -2.60, 1.48); force (1.53, -0.11, -0.12)
H11: at (-1.75, -2.60, -0.04); force (0.59, -0.08, 1.46)
H12: at (-0.94, -2.91, 1.51); force (4.66, -3.17, 2.89)
H13: at (1.55, 1.12, 0.62); force (0.00, 0.00, 0.00)
H14: at (-0.05, 1.68, 1.14); force (0.01, 0.00, 0.00)
H15: at (0.78, 1.07, -1.74); force (0.00, 0.00, 0.00)
H16: at (-0.82, 1.62, -1.25); force (0.01, 0.00, 0.00)
H17: at (2.22, -1.75, -0.94); force (-0.01, 0.00, 0.01)

## COC[C@](N)(O)[S@](C)=O

Energy above the relaxed shape: 1.08 eV

C1: at (-2.03, -1.95, 0.65); force (3.42, -3.74, -0.27)
O2: at (-2.00, -0.63, 0.78); force (-2.23, 2.84, -0.05)
C3: at (-0.84, 0.04, 1.15); force (-1.18, -1.52, 1.59)
C4: at (0.00, 0.19, 0.00); force (2.81, 1.35, -4.40)
N5: at (-0.62, 0.99, -1.01); force (-1.99, 0.05, -0.24)
O6: at (0.62, -0.93, -0.63); force (-0.11, -0.23, 1.76)
S7: at (1.42, 1.17, 0.59); force (1.32, 2.01, 0.46)
C8: at (2.19, 1.80, -1.00); force (-4.42, -2.47, -1.06)
O9: at (2.40, 0.18, 1.12); force (-0.30, -0.40, -0.28)
H10: at (-3.00, -2.38, 0.50); force (-0.99, 0.33, 0.00)
H11: at (-1.37, -2.33, -0.22); force (-0.93, 0.50, 1.06)
H12: at (-1.58, -2.43, 1.57); force (-0.47, 0.17, -0.66)
H13: at (-1.16, 0.99, 1.62); force (0.46, -0.38, -0.38)
H14: at (-0.27, -0.58, 1.83); force (0.04, -0.04, 0.76)
H15: at (-0.31, 0.82, -1.97); force (0.71, -0.19, 0.39)
H16: at (-1.60, 0.70, -1.05); force (0.28, 0.39, 0.26)
H17: at (1.39, -1.07, -0.02); force (-0.20, -0.40, -0.59)
H18: at (2.23, 0.86, -1.64); force (0.50, 1.36, 0.65)
H19: at (3.06, 2.22, -0.68); force (2.32, 0.92, 0.52)
H20: at (1.45, 2.52, -1.45); force (0.95, -0.54, 0.47)

## CC#C[C@H](C[S@](C)=O)OC(C)=O

Energy above the relaxed shape: 5.12 eV

C1: at (-4.12, -0.60, -1.37); force (2.97, -9.51, 0.98)
C2: at (-2.74, -0.42, -1.01); force (-3.88, -0.20, -1.04)
C3: at (-1.69, -0.33, -0.51); force (5.10, -0.54, 1.40)
C4: at (-0.27, -0.29, -0.09); force (-0.42, 2.79, -5.88)
C5: at (-0.15, -0.20, 1.27); force (0.61, -2.82, 7.01)
S6: at (1.50, -0.11, 2.04); force (-0.35, 3.02, 4.64)
C7: at (2.17, -1.57, 1.58); force (0.00, -4.45, 3.03)
O8: at (1.28, -0.21, 3.64); force (0.13, 0.08, -4.30)
O9: at (0.12, 1.06, -0.62); force (2.21, -0.70, -0.48)
C10: at (1.46, 1.12, -1.03); force (-1.48, 3.32, -1.34)
C11: at (1.71, 2.64, -1.54); force (11.49, -8.74, 13.54)
O12: at (2.28, 0.25, -1.07); force (-0.59, -0.49, 0.49)
H13: at (-4.54, 0.18, -1.67); force (-3.59, 5.94, -2.34)
H14: at (-4.11, -1.48, -2.21); force (-0.28, 2.32, 1.68)
H15: at (-4.62, -1.14, -0.51); force (0.25, 1.06, -0.86)
H16: at (0.46, -0.92, -0.68); force (-1.20, -0.22, 1.06)
H17: at (-0.54, 0.59, 1.94); force (-0.77, -0.18, -1.37)
H18: at (-0.57, -1.20, 1.64); force (0.44, 1.20, 0.23)
H19: at (1.37, -2.34, 1.93); force (1.55, 0.84, -0.57)
H20: at (3.14, -1.80, 2.19); force (-1.55, 0.67, -1.33)
H21: at (2.24, -1.61, 0.55); force (0.69, -0.18, -2.01)
H22: at (1.79, 3.15, -0.66); force (-1.31, 2.11, 1.99)
H23: at (2.80, 2.60, -1.69); force (-0.42, -0.10, -1.02)
H24: at (1.26, 2.85, -2.23); force (-9.56, 4.76, -13.50)

## COc1ccc(C[C@H](F)C(F)F)cc1

Energy above the relaxed shape: 0.61 eV

C1: at (1.05, 2.96, -2.81); force (-0.01, 0.00, -0.04)
O2: at (1.28, 1.57, -2.76); force (-0.01, -0.01, 0.02)
C3: at (1.00, 0.94, -1.59); force (-0.01, 0.03, 0.01)
C4: at (1.24, -0.44, -1.57); force (0.02, 0.00, 0.00)
C5: at (0.98, -1.17, -0.42); force (0.01, 0.00, -0.01)
C6: at (0.48, -0.55, 0.73); force (-0.38, -0.26, 0.01)
C7: at (0.17, -1.36, 1.96); force (-0.59, -0.75, 0.93)
C8: at (-1.16, -2.20, 1.98); force (1.99, 4.77, -8.69)
F9: at (-1.02, -3.11, 0.89); force (-0.24, 0.01, 1.25)
C10: at (-2.32, -1.28, 1.49); force (0.37, -1.05, 1.33)
F11: at (-3.45, -2.02, 1.56); force (-0.35, 0.09, -0.14)
F12: at (-2.44, -0.28, 2.40); force (-0.14, 0.22, -0.02)
C13: at (0.25, 0.82, 0.69); force (-0.02, 0.00, 0.02)
C14: at (0.51, 1.57, -0.46); force (0.03, -0.01, -0.01)
H15: at (0.00, 3.19, -2.63); force (0.00, 0.00, 0.00)
H16: at (1.31, 3.27, -3.82); force (0.00, -0.01, 0.02)
H17: at (1.67, 3.49, -2.09); force (0.01, 0.01, 0.01)
H18: at (1.63, -0.91, -2.46); force (0.00, -0.01, 0.01)
H19: at (1.17, -2.23, -0.42); force (-0.02, -0.01, 0.00)
H20: at (0.10, -0.70, 2.83); force (0.16, 0.10, 0.05)
H21: at (0.96, -2.08, 2.17); force (0.09, 0.07, -0.01)
H22: at (-1.36, -2.64, 2.81); force (-1.24, -3.01, 5.18)
H23: at (-2.24, -0.85, 0.50); force (0.32, -0.19, 0.06)
H24: at (-0.13, 1.32, 1.57); force (-0.01, 0.00, 0.00)
H25: at (0.32, 2.63, -0.44); force (0.00, 0.00, 0.00)

## C=C/C=C/[C@H](C=O)OC(F)(F)F

Energy above the relaxed shape: 1.04 eV

C1: at (-1.98, -3.18, 0.03); force (-0.86, 0.95, 3.85)
C2: at (-1.23, -2.34, -0.70); force (-0.09, 0.12, 0.47)
C3: at (-0.70, -1.10, -0.18); force (0.04, 0.05, -0.03)
C4: at (0.06, -0.27, -0.91); force (0.01, -0.01, -0.03)
C5: at (0.66, 1.00, -0.41); force (0.00, 0.00, -0.02)
C6: at (2.18, 0.86, -0.45); force (0.03, 0.00, -0.05)
O7: at (2.80, 1.02, -1.46); force (-0.03, 0.00, 0.04)
O8: at (0.23, 1.23, 0.94); force (0.01, 0.01, 0.00)
C9: at (0.27, 2.50, 1.35); force (-0.01, 0.01, 0.04)
F10: at (-0.55, 3.29, 0.66); force (0.01, -0.01, 0.00)
F11: at (-0.07, 2.54, 2.62); force (0.01, 0.00, -0.02)
F12: at (1.50, 3.03, 1.22); force (-0.02, -0.01, -0.01)
H13: at (-2.36, -4.10, -0.39); force (-0.12, -0.05, 0.26)
H14: at (-2.30, -2.89, 1.36); force (1.09, -0.97, -4.53)
H15: at (-1.00, -2.59, -1.73); force (-0.04, -0.07, 0.01)
H16: at (-0.94, -0.84, 0.84); force (-0.02, -0.03, 0.00)
H17: at (0.32, -0.51, -1.93); force (0.00, 0.01, 0.02)
H18: at (0.37, 1.84, -1.05); force (0.00, 0.00, 0.00)
H19: at (2.65, 0.56, 0.50); force (-0.01, 0.00, 0.01)

## CP(C)/N=C/C=C/Br

Energy above the relaxed shape: 1.35 eV

C1: at (0.54, -0.17, -2.59); force (-0.01, 8.40, -0.67)
P2: at (0.80, 0.79, -0.97); force (1.03, 0.01, -0.72)
C3: at (2.56, 0.21, -0.58); force (-2.04, 0.64, -3.58)
N4: at (0.01, -0.32, 0.10); force (-2.98, 1.52, 1.59)
C5: at (-0.96, 0.30, 0.84); force (3.71, -3.65, -1.78)
C6: at (-1.69, -0.51, 1.76); force (0.07, -0.93, 0.27)
C7: at (-2.55, 0.03, 2.62); force (0.30, 3.29, -1.50)
Br8: at (-3.56, -0.90, 3.73); force (-1.42, -1.38, 1.78)
H9: at (1.22, 0.28, -3.35); force (-0.37, -0.37, 0.51)
H10: at (-0.45, -0.02, -2.90); force (-1.25, -0.13, -0.36)
H11: at (0.79, -1.04, -2.36); force (1.82, -7.80, 1.45)
H12: at (2.79, 0.56, 0.34); force (0.94, 0.90, 2.77)
H13: at (2.51, -0.84, -0.65); force (0.30, -1.27, 0.15)
H14: at (3.21, 0.62, -1.36); force (0.02, -0.12, 0.34)
H15: at (-1.04, 1.33, 0.82); force (-0.56, 1.89, -0.10)
H16: at (-1.51, -1.59, 1.79); force (0.04, 0.49, -0.26)
H17: at (-2.77, 1.14, 2.60); force (0.40, -1.49, 0.11)